## Conformers, calculated (isolated molecules, atoms numbered as in the SMILES, hydrogens last, machine-learned potential, ±0.4 kJ/mol)

### O=C(CCO)[C@H]1O[C@H](C(F)(F)F)C[C@H](C(F)(F)F)N1C(F)F

conformer: shape | energy above the lowest (kJ/mol)
1: O1-C2-C3-C4 -89°; C2-C3-C4-O5 39°; C3-C4-O5-H27 52°; O1-C2-C6-O7 -5°; O7-C8-C9-F10 59°; C2 on C6 axial; C9 on C8 equatorial; C15 on C14 equatorial; C20 on N19 axial | 0.0
2: O1-C2-C3-C4 6°; C2-C3-C4-O5 -65°; C3-C4-O5-H27 68°; O1-C2-C6-O7 -101°; O7-C8-C9-F10 59°; C2 on C6 axial; C9 on C8 equatorial; C15 on C14 equatorial; C20 on N19 axial; hydrogen bond O5-H···O1 2.22 Å | 0.3
3: O1-C2-C3-C4 -7°; C2-C3-C4-O5 65°; C3-C4-O5-H27 -68°; O1-C2-C6-O7 -64°; O7-C8-C9-F10 59°; C2 on C6 axial; C9 on C8 equatorial; C15 on C14 equatorial; C20 on N19 equatorial; hydrogen bond O5-H···O1 2.21 Å | 3.4
4: O1-C2-C3-C4 -53°; C2-C3-C4-O5 -60°; C3-C4-O5-H27 -68°; O1-C2-C6-O7 -6°; O7-C8-C9-F10 59°; C2 on C6 axial; C9 on C8 equatorial; C15 on C14 equatorial; C20 on N19 axial | 6.2
5: O1-C2-C3-C4 137°; C2-C3-C4-O5 -47°; C3-C4-O5-H27 -69°; O1-C2-C6-O7 1°; O7-C8-C9-F10 -62°; C2 on C6 axial; C9 on C8 equatorial; C15 on C14 equatorial; C20 on N19 axial | 11.8

### O=C(CCO)[C@H]1O[C@@H](C(F)(F)F)C[C@H](C(F)(F)F)N1C(F)F

1: O1-C2-C3-C4 -106°; C2-C3-C4-O5 -64°; C3-C4-O5-H27 -59°; O1-C2-C6-O7 -151°; O7-C8-C9-F10 62°; C2 on C6 equatorial; C9 on C8 equatorial; C15 on C14 axial; C20 on N19 axial | 0.0
2: O1-C2-C3-C4 -85°; C2-C3-C4-O5 67°; C3-C4-O5-H27 -41°; O1-C2-C6-O7 -162°; O7-C8-C9-F10 -178°; C2 on C6 equatorial; C9 on C8 equatorial; C15 on C14 axial; C20 on N19 axial | 10.1
3: O1-C2-C3-C4 -112°; C2-C3-C4-O5 179°; C3-C4-O5-H27 70°; O1-C2-C6-O7 -156°; O7-C8-C9-F10 -59°; C2 on C6 equatorial; C9 on C8 equatorial; C15 on C14 axial; C20 on N19 axial | 10.6
4: O1-C2-C3-C4 -8°; C2-C3-C4-O5 65°; C3-C4-O5-H27 -67°; O1-C2-C6-O7 -33°; O7-C8-C9-F10 60°; hydrogen bond O5-H···O1 2.20 Å | 14.9
5: O1-C2-C3-C4 -129°; C2-C3-C4-O5 -71°; C3-C4-O5-H27 -54°; O1-C2-C6-O7 -124°; O7-C8-C9-F10 61°; C2 on C6 equatorial; C9 on C8 equatorial; C15 on C14 axial; C20 on N19 equatorial | 24.9

### O=C(CCO)NC(=O)c1ccnnc1

1: O1-C2-C3-C4 0°; C2-C3-C4-O5 -62°; C3-C4-O5-H19 69°; O1-C2-N6-C7 -175°; C2-N6-C7-O8 3°; hydrogen bond O5-H···O1 2.18 Å | 0.0
2: O1-C2-C3-C4 0°; C2-C3-C4-O5 -63°; C3-C4-O5-H19 70°; O1-C2-N6-C7 -177°; C2-N6-C7-O8 4°; hydrogen bond O5-H···O1 2.19 Å | 1.6
3: O1-C2-C3-C4 -16°; C2-C3-C4-O5 -73°; C3-C4-O5-H19 156°; O1-C2-N6-C7 -169°; C2-N6-C7-O8 3° | 12.1
4: O1-C2-C3-C4 -3°; C2-C3-C4-O5 176°; C3-C4-O5-H19 68°; O1-C2-N6-C7 -178°; C2-N6-C7-O8 3° | 12.7
5: O1-C2-C3-C4 3°; C2-C3-C4-O5 -176°; C3-C4-O5-H19 -68°; O1-C2-N6-C7 177°; C2-N6-C7-O8 -2° | 14.7

### O=C(CCO)Nc1cnoc1

1: O1-C2-C3-C4 139°; C2-C3-C4-O5 70°; C3-C4-O5-H16 179°; O1-C2-N6-C7 0°; C2-N6-C7-C8 179°; hydrogen bond N6-H···O5 1.98 Å | 0.0
2: O1-C2-C3-C4 7°; C2-C3-C4-O5 -64°; C3-C4-O5-H16 66°; O1-C2-N6-C7 2°; C2-N6-C7-C8 178°; hydrogen bond O5-H···O1 2.12 Å | 0.3
3: O1-C2-C3-C4 -135°; C2-C3-C4-O5 -71°; C3-C4-O5-H16 178°; O1-C2-N6-C7 0°; C2-N6-C7-C8 5°; hydrogen bond N6-H···O5 1.98 Å | 6.3
4: O1-C2-C3-C4 -1°; C2-C3-C4-O5 180°; C3-C4-O5-H16 -180°; O1-C2-N6-C7 0°; C2-N6-C7-C8 -179° | 11.9
5: O1-C2-C3-C4 -12°; C2-C3-C4-O5 -178°; C3-C4-O5-H16 -76°; O1-C2-N6-C7 -1°; C2-N6-C7-C8 -178° | 15.4

### O=C(CCO)Nc1nnc[nH]1

1: O1-C2-C3-C4 -140°; C2-C3-C4-O5 -70°; C3-C4-O5-H16 176°; O1-C2-N6-C7 1°; C2-N6-C7-N8 178°; hydrogen bond N6-H···O5 1.98 Å; hydrogen bond N11-H···O1 2.06 Å | 0.0
2: O1-C2-C3-C4 8°; C2-C3-C4-O5 -65°; C3-C4-O5-H16 66°; O1-C2-N6-C7 1°; C2-N6-C7-N8 179°; hydrogen bond O5-H···O1 2.14 Å; hydrogen bond N11-H···O1 2.09 Å | 1.3
3: O1-C2-C3-C4 -62°; C2-C3-C4-O5 -66°; C3-C4-O5-H16 172°; O1-C2-N6-C7 1°; C2-N6-C7-N8 179°; hydrogen bond N11-H···O1 2.06 Å | 7.4
4: O1-C2-C3-C4 0°; C2-C3-C4-O5 180°; C3-C4-O5-H16 180°; O1-C2-N6-C7 0°; C2-N6-C7-N8 -180°; hydrogen bond N11-H···O1 2.08 Å | 11.7
5: O1-C2-C3-C4 -6°; C2-C3-C4-O5 -177°; C3-C4-O5-H16 -76°; O1-C2-N6-C7 -1°; C2-N6-C7-N8 -179°; hydrogen bond N11-H···O1 2.08 Å | 15.1

### O=C(CCO)c1ccc(/C=N/O)cc1

1: O1-C2-C3-C4 -3°; C2-C3-C4-O5 65°; C3-C4-O5-H19 -67°; O1-C2-C6-C7 2°; C8-C9-C10-N11 178°; hydrogen bond O5-H···O1 2.16 Å | 0.0
2: O1-C2-C3-C4 3°; C2-C3-C4-O5 -64°; C3-C4-O5-H19 68°; O1-C2-C6-C7 177°; C8-C9-C10-N11 178°; hydrogen bond O5-H···O1 2.16 Å | 0.2
3: O1-C2-C3-C4 0°; C2-C3-C4-O5 180°; C3-C4-O5-H19 179°; O1-C2-C6-C7 0°; C8-C9-C10-N11 -180° | 10.2